Computed enthalpies of isomers of C3H6FNO3 (gas phase, 298.15 K, ±0.016 eV)

isomer	ΔH relative to the lowest isomer listed (eV)
O=C(NCF)OCO	0.000
COCN(F)C(=O)O	2.626
O=[N+]([O-])[C@H](F)CCO	3.486
CON(CF)C(=O)O	1.925
NCOC(=O)OCF	0.316
CO[C@H](NF)C(=O)O	2.738
O=C(NCO)OCF	0.117